Enthalpies of isomers of C7H10O4, computed (gas phase, 298.15 K, ±0.2 kcal/mol)

isomer,ΔH relative to the lowest isomer listed (kcal/mol)
CC(=O)C[C@@H](O)/C=C\C(=O)O,0.8
CC(=O)C[C@@H](O)/C=C/C(=O)O,0.0